Computed positions (Å) and forces (eV/Å, ±0.009), one bond to hydrogen stretched or pressed. Atoms in the order of the SMILES, hydrogens last

molecule	bond	relaxed length (Å)	length (Å)	force on H, away from its neighbour (eV/Å)	energy above the relaxed shape (eV)
O=C(/C=C/c1cccs1)OCC1CC1	C4–H16	1.084	0.955	6.546	0.373
C=CCN/C=C\COC	C9–H21	1.087	1.195	-2.696	0.163
C=CCOC/C=C/C(=O)OC	C5–H18	1.099	1.429	-4.028	0.914
CC(C)[C@H](O)/C=C/[S@@](C)=O	C1–H12	1.090	1.417	-4.473	0.992
C=CO[C@H](/C=C/[SiH3])[Si](C)(C)C	C5–H16	1.088	1.305	-3.990	0.532
NCOC(=O)/C=C\c1ccccc1	C11–H22	1.081	1.189	-2.788	0.167

O=C(/C=C/c1cccs1)OCC1CC1

26
positions, forces
O -0.189 -0.452 1.608 0.024 0.006 -0.035
C -0.167 -0.746 0.435 -0.017 0.005 0.055
C 0.829 -0.274 -0.541 -0.001 -0.041 -0.206
C 1.816 0.543 -0.145 -0.210 -1.643 -6.060
C 2.855 1.094 -0.984 -0.019 -0.035 -0.102
C 3.889 1.901 -0.570 0.001 0.002 -0.008
C 4.754 2.283 -1.625 -0.022 -0.013 -0.009
C 4.363 1.762 -2.827 0.004 0.013 0.016
S 2.948 0.810 -2.682 0.020 0.001 0.004
O -1.054 -1.564 -0.159 -0.001 -0.002 -0.014
C -2.121 -2.064 0.672 0.011 -0.014 0.004
C -3.340 -1.210 0.549 -0.012 0.007 0.031
C -3.463 0.021 1.403 -0.002 -0.020 -0.003
C -4.305 -1.188 1.703 0.006 0.010 0.001
H 0.721 -0.608 -1.565 -0.014 -0.005 0.028
H 1.844 0.790 0.777 0.229 1.715 6.313
H 4.012 2.200 0.460 0.005 0.003 0.009
H 5.622 2.912 -1.504 0.005 0.003 0.001
H 4.829 1.890 -3.789 -0.004 -0.004 0.003
H -2.304 -3.072 0.307 0.003 0.010 0.005
H -1.778 -2.103 1.705 -0.011 -0.004 -0.011
H -3.768 -1.162 -0.442 -0.004 0.001 -0.015
H -3.953 0.880 0.972 -0.004 0.006 -0.001
H -2.639 0.238 2.065 0.002 0.003 0.003
H -5.359 -1.147 1.477 0.008 -0.004 -0.003
H -4.049 -1.769 2.577 0.002 0.001 -0.006

C=CCN/C=C\COC

22
positions, forces
C -0.827 1.575 -1.784 -0.012 0.005 -0.037
C -0.905 2.506 -0.836 -0.011 0.032 -0.006
C -0.483 2.309 0.595 -0.011 0.005 0.027
N 0.042 1.000 0.912 0.038 0.040 0.003
C 1.339 0.708 0.536 -0.030 -0.047 0.006
C 1.844 -0.525 0.377 -0.001 0.007 -0.006
C 1.032 -1.764 0.561 -0.007 -0.010 0.048
O -0.179 -1.674 -0.188 -0.117 -0.040 -0.038
C -0.974 -2.824 -0.010 -1.968 0.381 -1.341
H -1.157 1.787 -2.791 0.006 -0.004 0.019
H -0.434 0.588 -1.582 0.007 -0.016 0.003
H -1.304 3.487 -1.075 0.010 -0.019 0.008
H 0.278 3.049 0.855 0.003 -0.002 0.002
H -1.332 2.513 1.250 0.000 -0.001 -0.012
H -0.598 0.244 0.717 -0.015 -0.025 -0.010
H 1.975 1.574 0.402 0.008 0.019 -0.001
H 2.887 -0.624 0.121 0.001 -0.002 -0.005
H 1.593 -2.645 0.236 0.011 -0.009 -0.006
H 0.770 -1.912 1.619 0.007 0.003 -0.016
H -0.450 -3.719 -0.358 -0.072 0.013 -0.063
H -1.969 -2.675 -0.655 2.237 -0.354 1.462
H -1.241 -2.962 1.042 -0.083 0.026 -0.037

C=CCOC/C=C/C(=O)OC

23
positions, forces
C 0.202 -4.529 0.162 -0.022 0.007 -0.016
C -0.173 -3.445 0.838 0.020 -0.006 0.006
C -1.278 -2.536 0.399 -0.033 -0.109 0.062
O -0.858 -1.187 0.281 0.238 0.043 -0.671
C 0.017 -0.991 -0.803 -1.608 -0.709 -2.277
C 0.424 0.437 -0.890 -0.173 -0.206 -0.298
C 0.008 1.399 -0.068 -0.032 0.007 0.035
C 0.494 2.781 -0.259 0.047 -0.017 0.001
O 1.274 3.146 -1.105 -0.018 -0.006 0.005
O -0.050 3.609 0.650 -0.003 0.015 0.010
C 0.378 4.969 0.535 -0.020 0.004 0.000
H -0.285 -4.803 -0.766 0.011 0.009 0.012
H 0.991 -5.176 0.517 0.001 0.002 0.008
H 0.326 -3.176 1.762 -0.006 -0.006 -0.007
H -2.076 -2.520 1.141 0.012 0.006 0.017
H -1.697 -2.888 -0.550 0.013 0.054 -0.019
H 0.913 -1.616 -0.703 -0.249 -0.130 -0.312
H -0.615 -1.377 -2.025 1.833 1.072 3.423
H 1.113 0.696 -1.686 -0.006 -0.028 0.023
H -0.678 1.204 0.741 -0.015 0.010 0.000
H -0.151 5.508 1.313 0.002 -0.005 0.004
H 1.452 5.041 0.679 0.009 -0.004 -0.001
H 0.125 5.364 -0.445 -0.001 -0.004 -0.003

CC(C)[C@H](O)/C=C/[S@@](C)=O

24
positions, forces
C -2.129 0.809 0.701 -3.332 -0.294 1.206
C -1.255 -0.195 1.438 -0.330 -0.044 0.183
C -1.320 0.025 2.945 0.008 -0.015 0.016
C 0.203 -0.158 0.953 0.022 0.057 -0.052
O 0.807 1.113 1.138 -0.011 0.001 0.002
C 0.305 -0.523 -0.491 0.009 0.012 -0.028
C 0.855 0.246 -1.425 -0.018 -0.034 0.002
S 0.817 -0.299 -3.110 -0.003 0.002 -0.015
C 2.601 -0.413 -3.313 0.005 0.015 0.000
O 0.298 -1.687 -3.117 0.000 -0.002 0.003
H -1.769 1.823 0.871 -0.275 0.033 0.119
H -3.466 0.731 1.164 4.213 0.278 -1.476
H -2.129 0.628 -0.372 -0.298 -0.043 0.058
H -1.617 -1.206 1.226 0.013 0.012 -0.004
H -2.338 -0.105 3.309 0.009 -0.003 -0.022
H -0.677 -0.674 3.482 0.004 0.009 -0.009
H -1.020 1.043 3.207 -0.001 0.003 0.001
H 0.758 -0.915 1.523 -0.033 0.006 0.009
H 0.797 1.312 2.076 0.008 -0.005 -0.002
H -0.106 -1.481 -0.791 -0.006 -0.002 -0.004
H 1.268 1.226 -1.229 0.017 0.021 0.004
H 2.786 -0.735 -4.335 -0.002 0.001 0.002
H 2.975 -1.147 -2.603 0.002 -0.008 0.009
H 3.047 0.565 -3.138 -0.003 -0.001 -0.004

C=CO[C@H](/C=C/[SiH3])[Si](C)(C)C

29
positions, forces
C 0.472 0.151 3.331 0.000 0.002 -0.013
C 0.811 1.093 2.452 0.004 -0.012 0.061
O 0.510 1.152 1.129 0.011 -0.061 -0.055
C -0.345 0.131 0.605 -0.209 -0.096 0.011
C 0.359 -1.160 0.352 -1.989 -2.721 -0.697
C 1.687 -1.336 0.322 -0.215 -0.240 -0.063
Si 2.454 -2.972 -0.066 -0.015 -0.019 0.013
Si -1.063 0.861 -1.006 -0.040 -0.031 -0.022
C -2.149 -0.437 -1.795 0.006 0.021 -0.036
C -2.059 2.368 -0.548 0.002 -0.005 -0.013
C 0.364 1.308 -2.113 -0.005 0.023 -0.014
H -0.080 -0.737 3.067 0.000 -0.004 -0.004
H 0.784 0.272 4.356 0.002 0.007 0.000
H 1.392 1.958 2.737 0.006 0.009 -0.001
H -1.175 -0.037 1.304 0.025 0.006 -0.025
H -0.434 -2.162 0.087 2.415 3.071 0.810
H 2.308 -0.474 0.551 -0.037 0.032 0.006
H 3.283 -3.460 1.056 0.003 0.007 0.002
H 1.372 -3.945 -0.327 0.006 0.014 0.000
H 3.324 -2.887 -1.256 0.012 0.006 -0.013
H -1.572 -1.314 -2.090 -0.003 0.010 0.009
H -2.940 -0.763 -1.118 -0.001 -0.003 0.006
H -2.626 -0.039 -2.692 -0.005 0.000 0.009
H -2.477 2.844 -1.436 0.006 -0.006 0.013
H -1.432 3.097 -0.036 -0.001 0.009 0.007
H -2.888 2.110 0.114 0.006 -0.001 -0.004
H 1.019 2.026 -1.618 0.001 0.004 -0.002
H 0.957 0.428 -2.363 0.008 -0.013 -0.004
H 0.012 1.756 -3.044 0.005 -0.009 0.018

NCOC(=O)/C=C\c1ccccc1

24
positions, forces
N 4.006 0.674 1.589 -0.014 0.018 -0.007
C 3.461 -0.541 2.072 -0.010 -0.013 0.026
O 2.654 -1.285 1.111 -0.007 -0.001 -0.002
C 1.453 -0.739 0.847 0.023 0.006 0.011
O 1.079 0.288 1.370 -0.013 0.016 0.002
C 0.740 -1.577 -0.132 0.020 -0.033 -0.007
C -0.411 -1.369 -0.804 -0.010 0.025 0.003
C -1.411 -0.300 -0.867 0.018 -0.036 -0.016
C -1.488 0.811 -0.017 -0.019 0.001 -0.010
C -2.495 1.752 -0.187 -0.043 0.127 0.059
C -3.438 1.613 -1.199 -1.877 1.741 -0.325
C -3.378 0.512 -2.047 -0.097 0.065 -0.029
C -2.378 -0.433 -1.876 0.018 0.034 0.050
H 3.276 1.338 1.373 0.018 -0.012 0.002
H 4.590 0.534 0.778 -0.001 -0.003 0.000
H 4.253 -1.240 2.321 -0.011 0.006 -0.009
H 2.838 -0.343 2.939 0.012 -0.005 -0.017
H 1.264 -2.497 -0.350 -0.010 0.016 0.002
H -0.651 -2.179 -1.484 -0.002 -0.009 -0.006
H -0.762 0.930 0.769 -0.002 0.003 0.000
H -2.542 2.603 0.480 0.007 -0.032 -0.022
H -4.295 2.426 -1.335 2.010 -1.906 0.319
H -4.108 0.388 -2.833 -0.002 0.000 -0.008
H -2.336 -1.292 -2.533 -0.006 -0.009 -0.016